Bond dissociation enthalpy by substituent, calculated (gas phase, 298.15 K, ±0.5 kcal/mol)

substituent	molecule	product	bond dissociation enthalpy (kcal/mol)
4-fluorophenyl	Fc1ccc(C(Cl)CCc2cccs2)cc1	Fc1ccc(C(Cl)C[CH]c2cccs2)cc1 + [H]	85.1
phenyl	ClC(CCc1cccs1)c1ccccc1	ClC(C[CH]c1cccs1)c1ccccc1 + [H]	85.4
methoxymethyl	COCC(Cl)CCc1cccs1	COCC(Cl)C[CH]c1cccs1 + [H]	85.7
cyclobutyl	ClC(CCc1cccs1)C1CCC1	ClC(C[CH]c1cccs1)C1CCC1 + [H]	85.7
H	ClCCCc1cccs1	ClCC[CH]c1cccs1 + [H]	86.1
propargyl	C#CCC(Cl)CCc1cccs1	C#CCC(Cl)C[CH]c1cccs1 + [H]	86.3
difluoromethyl	FC(F)C(Cl)CCc1cccs1	FC(F)C(Cl)C[CH]c1cccs1 + [H]	86.5
isopropyl	CC(C)C(Cl)CCc1cccs1	CC(C)C(Cl)C[CH]c1cccs1 + [H]	86.8

substituent	molecule	product	bond dissociation enthalpy (kcal/mol)
4-methylphenyl	CCCc1ccc(C)cc1	[CH2]C + [CH2]c1ccc(C)cc1	76.5
dimethylamino	CCCN(C)C	[CH2]C + [CH2]N(C)C	80.2
azido	CCCN=[N+]=[N-]	[CH2]C + [CH2]N=[N+]=[N-]	81.1
amino	CCCN	[CH2]C + [CH2]N	81.5
carbamoyl	CCCC(N)=O	[CH2]C + [CH2]C(N)=O	85.8
hydroxy	CCCO	[CH2]C + [CH2]O	85.8
cyclobutyl	CCCC1CCC1	[CH2]C + [CH2]C1CCC1	87.7
nitrosooxy	CCCON=O	[CH2]C + [CH2]ON=O	87.7
2-hydroxyethyl	CCCCCO	[CH2]C + [CH2]CCO	88.4
chloromethyl	CCCCCl	[CH2]C + [CH2]CCl	88.6
dimethylphosphoryl	CCCP(C)(C)=O	[CH2]C + [CH2]P(C)(C)=O	88.9
H	CCC	[CH3] + [CH2]C	89.0
bromo	CCCBr	[CH2]C + [CH2]Br	89.5
fluoromethyl	CCCCF	[CH2]C + [CH2]CF	89.7
methylsulfonyloxy	CCCOS(C)(=O)=O	[CH2]C + [CH2]OS(C)(=O)=O	90.5
phosphonooxy	CCCOP(=O)(O)O	[CH2]C + [CH2]OP(=O)(O)O	90.6
trifluoromethoxy	CCCOC(F)(F)F	[CH2]C + [CH2]OC(F)(F)F	91.0
difluoromethyl	CCCC(F)F	[CH2]C + [CH2]C(F)F	91.5
methylsulfonyl	CCCS(C)(=O)=O	[CH2]C + [CH2]S(C)(=O)=O	92.3
trifluoromethyl	CCCC(F)(F)F	[CH2]C + [CH2]C(F)(F)F	92.8

substituent	molecule	product	bond dissociation enthalpy (kcal/mol)
vinyl	C=CCC(C#N)S(C)(=O)=O	[CH2]C=C + CS(=O)(=O)[CH]C#N	71.5
formyl	CS(=O)(=O)C(C#N)CC=O	CS(=O)(=O)[CH]C#N + [CH2]C=O	78.3
carboxy	CS(=O)(=O)C(C#N)CC(=O)O	CS(=O)(=O)[CH]C#N + [CH2]C(=O)O	80.9
trimethylsilyl	C[Si](C)(C)CC(C#N)S(C)(=O)=O	[CH2][Si](C)(C)C + CS(=O)(=O)[CH]C#N	85.2
cyclobutyl	CS(=O)(=O)C(C#N)CC1CCC1	CS(=O)(=O)[CH]C#N + [CH2]C1CCC1	86.4
H	CC(C#N)S(C)(=O)=O	[CH3] + CS(=O)(=O)[CH]C#N	86.7
2-hydroxyethyl	CS(=O)(=O)C(C#N)CCCO	CS(=O)(=O)[CH]C#N + [CH2]CCO	88.8